Computed conformers of C[S@@](=O)c1ccc(CC(=O)O)o1 (gas phase, atoms numbered as in the SMILES, hydrogens last, ±0.4 kJ/mol)

conformer  shape                                                                       relative energy (kJ/mol)
1          C1-S2-C4-C5 133°; C6-C7-C8-C9 -109°; C7-C8-C9-O10 5°; C8-C9-O11-H20 -179°   0.00
2          C1-S2-C4-C5 135°; C6-C7-C8-C9 -6°; C7-C8-C9-O10 7°; C8-C9-O11-H20 -179°     2.05
3          C1-S2-C4-C5 -120°; C6-C7-C8-C9 -108°; C7-C8-C9-O10 9°; C8-C9-O11-H20 -179°  2.64